Computed bond dissociation enthalpies (isolated molecules, 298.15 K, machine-learned potential, ±2 kJ/mol)

N=C=NCc1ccc(C(F)(F)F)cc1

bond: radicals formed | bond dissociation enthalpy (kJ/mol)
C-N: [N]=C=N + [CH2]c1ccc(C(F)(F)F)cc1 | 257.9
C-C: [CH2]N=C=N + FC(F)(F)c1cc[c]cc1 | 399.9
C-C: N=C=NCc1cc[c]cc1 + F[C](F)F | 462.2
C-F: N=C=NCc1ccc([C](F)F)cc1 + [F] (fluorine atom) | 497.9
N-H: [N]=C=NCc1ccc(C(F)(F)F)cc1 + [H] (hydrogen atom) | 375.9
C-H: N=C=N[CH]c1ccc(C(F)(F)F)cc1 + [H] (hydrogen atom) | 337.0
C-H: N=C=NCc1[c]cc(C(F)(F)F)cc1 + [H] (hydrogen atom) | 474.7
C-H: N=C=NCc1c[c]c(C(F)(F)F)cc1 + [H] (hydrogen atom) | 477.6

N=C=NCc1ccc(F)cc1

C-N: [N]=C=N + [CH2]c1ccc(F)cc1 | 260.0
C-C: [CH2]N=C=N + Fc1cc[c]cc1 | 402.3
C-F: N=C=NCc1cc[c]cc1 + [F] (fluorine atom) | 529.5
N-H: [N]=C=NCc1ccc(F)cc1 + [H] (hydrogen atom) | 374.1
C-H: N=C=N[CH]c1ccc(F)cc1 + [H] (hydrogen atom) | 339.5
C-H: N=C=NCc1[c]cc(F)cc1 + [H] (hydrogen atom) | 473.4
C-H: N=C=NCc1c[c]c(F)cc1 + [H] (hydrogen atom) | 482.3